**Conformers, computed (isolated molecules, atoms numbered as in the SMILES, hydrogens last, ±0.4 kJ/mol)**

CCOc1cn([C@H](C)N2c3nn[nH]c3[C@@H]3CCCC[C@H]32)nc1F

conformer	shape	relative energy (kJ/mol)
1	C1-C2-O3-C4 -180°; C2-O3-C4-C5 -1°; C5-N6-C7-C8 -178°; N6-C7-N9-C10 -161°; C14 on C15 equatorial; N9 on C20 equatorial	0.00
2	C1-C2-O3-C4 179°; C2-O3-C4-C5 2°; C5-N6-C7-C8 53°; N6-C7-N9-C10 62°	1.43
3	C1-C2-O3-C4 -70°; C2-O3-C4-C5 123°; C5-N6-C7-C8 -174°; N6-C7-N9-C10 -162°; C14 on C15 equatorial; N9 on C20 equatorial	3.82
4	C1-C2-O3-C4 170°; C2-O3-C4-C5 -150°; C5-N6-C7-C8 -175°; N6-C7-N9-C10 -162°; C14 on C15 equatorial; N9 on C20 equatorial	4.62

CCOc1cn[nH]c1N(C)[C@H]1CC[C@H](C(F)F)[C@@H]2CCC[C@@H]2C1

conformer	shape	relative energy (kJ/mol)
1	C1-C2-O3-C4 -176°; C2-O3-C4-C5 -7°; N7-C8-N9-C10 -109°; C8-N9-C11-C12 178°; C13-C14-C15-F16 -56°	0.00
2	C1-C2-O3-C4 -178°; C2-O3-C4-C5 0°; N7-C8-N9-C10 -126°; C8-N9-C11-C12 -64°; C13-C14-C15-F16 179°	1.25
3	C1-C2-O3-C4 180°; C2-O3-C4-C5 -2°; N7-C8-N9-C10 -125°; C8-N9-C11-C12 -62°; C13-C14-C15-F16 180°	1.46
4	C1-C2-O3-C4 179°; C2-O3-C4-C5 -2°; N7-C8-N9-C10 -135°; C8-N9-C11-C12 -76°; C13-C14-C15-F16 -52°	5.74
5	C1-C2-O3-C4 -75°; C2-O3-C4-C5 -11°; N7-C8-N9-C10 -118°; C8-N9-C11-C12 -175°; C13-C14-C15-F16 66°	10.79

CCOc1cnc(C#N)nn1

conformer	shape	relative energy (kJ/mol)
1	C1-C2-O3-C4 -180°; C2-O3-C4-C5 -180°	0.00
2	C1-C2-O3-C4 -80°; C2-O3-C4-C5 179°	1.65
3	C1-C2-O3-C4 -180°; C2-O3-C4-C5 -1°	20.73